## Bonds broken and formed, calculated (gas phase, 298.15 K, bond dissociation enthalpies in kJ/mol, machine-learned potential, ±2 kJ/mol)

CN(C)C=CC=NS + hydrogen fluoride (F) -> CN(C)C=CF + C=NS: ΔH 114.1 kJ/mol
  broken: C-C in CN(C)C=CC=NS 462.4, F-H in hydrogen fluoride (F) 570.3
  formed: C-F in CN(C)C=CF 505.7, C-H in C=NS 412.9

COC=CC=NC(=O)OC + hydrogen bromide (Br) -> bromomethane (CBr) + COC=CC=NC(=O)O: ΔH -21.1 kJ/mol
  broken: C-O in COC=CC=NC(=O)OC 361.2, Br-H in hydrogen bromide (Br) 364.7
  formed: C-Br in bromomethane (CBr) 293.5, O-H in COC=CC=NC(=O)O 453.5